Reaction energies, computed (isolated molecules, 298.15 K, from a machine-learned potential, ±0.6 kcal/mol)

| reaction | ΔH (kcal/mol) |
| --- | --- |
| FCC=CC=NC(F)F + Br (hydrogen bromide) → FCCC(Br)C=NC(F)F | -13.9 |
| CC1NCC(N(C)C)N1 + ClCl (chlorine) → CC1NC(Cl)C(N(C)C)N1 + Cl (hydrogen chloride) | -33.5 |
| C1CC1C1CS1 + OO (hydrogen peroxide) → O=S1CC1C1CC1 + O (water) | -48.6 |
| OC1CC1 (hydroxycyclopropane) + ClCl (chlorine) → OC1CC1Cl + Cl (hydrogen chloride) | -28.1 |